**Geometry and vibrations (computed, isolated molecules, Å, at the energy minimum)**

**C=CCCSC[C@H]1CO1, C7H12OS**

Frequencies (harmonic, cm-1): 39, 60, 72, 97, 144, 195, 242, 249, 343, 371, 436, 452, 625, 734, 754, 774, 801, 860, 908, 939, 952, 957, 981, 1020, 1053, 1092, 1101, 1116, 1160, 1172, 1233, 1238, 1248, 1275, 1288, 1316, 1327, 1354, 1432, 1456, 1462, 1469, 1494, 1532, 1693, 3040, 3053, 3056, 3095, 3107, 3112, 3118, 3137, 3143, 3146, 3208, 3235
Zero-point energy: 466.3 kJ/mol
Entropy at 298.15 K (vibrations below 60 cm^-1 counted as 60): 429.6 J/(mol K)
Rotational constants (GHz): 1.668, 0.960, 0.657

21
C=CCCSC[C@H]1CO1 C7H12OS
C 2.0990 1.8517 1.4812
C 0.7813 1.9348 1.6570
C -0.2310 1.4584 0.6618
C -1.0040 0.2607 1.2050
S -2.3638 -0.2958 0.1498
C -1.4735 -0.8168 -1.3335
C -0.4666 -1.8972 -1.0833
C 0.6918 -2.0615 -1.9602
O 0.8329 -1.4570 -0.6713
H 2.7920 2.1939 2.2364
H 2.5138 1.4342 0.5731
H 0.3945 2.3476 2.5835
H -0.9383 2.2568 0.4270
H 0.2786 1.1752 -0.2590
H -0.3253 -0.5691 1.3954
H -1.4895 0.5169 2.1479
H -2.2505 -1.1849 -2.0049
H -0.9872 0.0326 -1.8127
H -0.8275 -2.7627 -0.5383
H 1.1543 -3.0344 -2.0600
H 0.8191 -1.3834 -2.7950

**CNc1ccc(NC(C)=O)c(/N=C\C2CC2)c1, C13H17N3O**

Frequencies (harmonic, cm-1): 22, 41, 56, 60, 67, 88, 104, 124, 148, 174, 213, 230, 259, 280, 290, 327, 368, 406, 439, 462, 492, 524, 548, 576, 583, 620, 660, 669, 700, 728, 764, 782, 833, 840, 842, 863, 881, 900, 954, 965, 976, 978, 983, 1021, 1056, 1057, 1084, 1086, 1128, 1138, 1151, 1175, 1189, 1207, 1208, 1223, 1252, 1262, 1297, 1336, 1347, 1353, 1405, 1422, 1451, 1470, 1475, 1478, 1494, 1498, 1511, 1512, 1528, 1534, 1575, 1645, 1665, 1697, 1744, 2994, 3054, 3076, 3078, 3131, 3134, 3146, 3150, 3158, 3174, 3202, 3209, 3235, 3249, 3249, 3597, 3609
Zero-point energy: 747.3 kJ/mol
Entropy at 298.15 K (vibrations below 60 cm^-1 counted as 60): 560.4 J/(mol K)
Rotational constants (GHz): 0.520, 0.337, 0.219

34
CNc1ccc(NC(C)=O)c(/N=C\C2CC2)c1 C13H17N3O
C 1.6230 2.8977 2.5533
N 0.2211 2.8753 2.1972
C -0.1916 2.1078 1.1083
C -1.4474 2.3345 0.5353
C -1.9029 1.5766 -0.5314
C -1.1105 0.5522 -1.0512
N -1.4597 -0.2439 -2.1543
C -2.6284 -0.2512 -2.8553
C -2.6196 -1.1597 -4.0629
O -3.6033 0.4202 -2.5667
C 0.1321 0.2922 -0.4619
N 0.9384 -0.7067 -1.0549
C 1.4517 -1.6326 -0.3417
C 1.2659 -1.9114 1.0903
C 2.4831 -2.3571 1.8751
C 1.4285 -3.3504 1.5249
C 0.5950 1.0788 0.5929
H 2.2789 3.1354 1.7088
H 1.7712 3.6392 3.3338
H 1.9245 1.9312 2.9561
H -0.2119 3.7830 2.2129
H -2.0758 3.1222 0.9309
H -2.8670 1.7686 -0.9710
H -0.7093 -0.8306 -2.4826
H -3.5928 -1.6343 -4.1440
H -1.8412 -1.9189 -4.0208
H -2.4663 -0.5504 -4.9525
H 2.0999 -2.3360 -0.8669
H 0.5360 -1.3142 1.6134
H 2.5519 -2.0183 2.8968
H 3.4213 -2.4065 1.3426
H 1.6525 -4.0736 0.7543
H 0.7711 -3.6996 2.3049
H 1.5815 0.8806 0.9865

**COC(=O)C1CCN(C#N)CC1, C8H12N2O2**

Frequencies (harmonic, cm-1): 27, 52, 101, 129, 154, 165, 204, 246, 265, 294, 326, 389, 462, 464, 501, 556, 600, 688, 756, 785, 827, 863, 928, 959, 1002, 1013, 1041, 1072, 1131, 1144, 1179, 1181, 1186, 1206, 1217, 1239, 1285, 1299, 1325, 1342, 1366, 1381, 1389, 1417, 1429, 1480, 1483, 1497, 1497, 1503, 1509, 1514, 1796, 2274, 2987, 2988, 3029, 3051, 3066, 3067, 3114, 3116, 3117, 3120, 3150, 3181
Zero-point energy: 527.1 kJ/mol
Entropy at 298.15 K (vibrations below 60 cm^-1 counted as 60): 448.7 J/(mol K)
Rotational constants (GHz): 3.019, 0.430, 0.393

24
COC(=O)C1CCN(C#N)CC1 C8H12N2O2
C 1.0686 0.8832 -3.7366
O 0.2981 0.7769 -2.5332
C 0.6920 -0.2021 -1.7028
O 1.6066 -0.9480 -1.9417
C -0.1488 -0.2209 -0.4497
C 0.1695 -1.4382 0.4069
C -0.6603 -1.4272 1.6770
N -0.4314 -0.1699 2.3999
C -0.8517 -0.1601 3.6728
N -1.1803 -0.1473 4.7876
C -0.7677 1.0311 1.6277
C 0.0602 1.0650 0.3568
H 0.9952 -0.0344 -4.3137
H 2.1121 1.0728 -3.4999
H 0.6401 1.7159 -4.2818
H -1.1959 -0.2537 -0.7673
H -0.0255 -2.3550 -0.1481
H 1.2292 -1.4318 0.6610
H -1.7262 -1.5321 1.4378
H -0.3789 -2.2464 2.3341
H -0.5626 1.8987 2.2505
H -1.8368 1.0323 1.3802
H -0.2213 1.9331 -0.2371
H 1.1159 1.1582 0.6195

**O=S(=O)(Nc1ccccc1)[C@H]1CCCCCCO1, C13H19NO3S**

Frequencies (harmonic, cm-1): 27, 35, 46, 78, 120, 148, 169, 195, 204, 218, 244, 283, 291, 311, 330, 349, 390, 404, 413, 440, 491, 508, 530, 538, 545, 612, 624, 647, 706, 750, 767, 784, 802, 840, 849, 853, 858, 894, 918, 930, 943, 982, 986, 1001, 1005, 1017, 1042, 1050, 1052, 1103, 1108, 1130, 1144, 1165, 1174, 1192, 1203, 1206, 1219, 1250, 1256, 1287, 1297, 1309, 1312, 1333, 1350, 1367, 1373, 1394, 1397, 1398, 1404, 1419, 1421, 1446, 1484, 1486, 1491, 1505, 1507, 1512, 1514, 1534, 1640, 1652, 3022, 3024, 3028, 3037, 3045, 3047, 3051, 3061, 3074, 3080, 3099, 3101, 3104, 3171, 3188, 3197, 3212, 3226, 3581
Zero-point energy: 822.7 kJ/mol
Entropy at 298.15 K (vibrations below 60 cm^-1 counted as 60): 537.4 J/(mol K)
Rotational constants (GHz): 0.556, 0.306, 0.236

37
O=S(=O)(Nc1ccccc1)[C@H]1CCCCCCO1 C13H19NO3S
O -1.2367 1.1481 -3.0782
S -0.2360 1.3541 -2.0846
O 0.3362 2.6428 -1.8618
N 0.9640 0.3007 -2.4756
C 2.0838 0.0252 -1.6565
C 2.7038 1.0098 -0.8880
C 3.8018 0.6716 -0.1033
C 4.3024 -0.6246 -0.0902
C 3.6928 -1.5962 -0.8770
C 2.5860 -1.2767 -1.6510
C -0.8626 0.7877 -0.4836
C -2.0894 1.6139 -0.1355
C -2.6946 1.3079 1.2362
C -3.2253 -0.1254 1.4010
C -2.3049 -1.0729 2.1796
C -0.8269 -1.0484 1.8027
C -0.5122 -1.4123 0.3648
O -1.1601 -0.5755 -0.5970
H 0.5715 -0.5063 -2.9391
H 2.3371 2.0240 -0.9150
H 4.2749 1.4393 0.4924
H 5.1599 -0.8734 0.5176
H 4.0725 -2.6081 -0.8851
H 2.1041 -2.0378 -2.2516
H -0.0376 0.9716 0.2109
H -2.8360 1.4263 -0.9095
H -1.8166 2.6690 -0.1923
H -3.5179 2.0098 1.3723
H -1.9730 1.5410 2.0241
H -3.4358 -0.5395 0.4159
H -4.1770 -0.0931 1.9332
H -2.6837 -2.0927 2.0769
H -2.3746 -0.8263 3.2417
H -0.2857 -1.7582 2.4330
H -0.3994 -0.0703 2.0343
H 0.5697 -1.3911 0.2023
H -0.8742 -2.4140 0.1360

**CC(C)[C@H]1CCC=C[C@H]1[N+](=O)[O-], C9H15NO2**

Frequencies (harmonic, cm-1): 24, 74, 101, 127, 163, 200, 242, 252, 260, 335, 369, 375, 410, 431, 463, 478, 589, 654, 732, 747, 792, 832, 880, 898, 924, 938, 972, 977, 986, 999, 1007, 1069, 1091, 1114, 1156, 1162, 1187, 1203, 1241, 1274, 1292, 1315, 1342, 1358, 1361, 1382, 1390, 1397, 1407, 1409, 1426, 1434, 1480, 1492, 1500, 1509, 1512, 1529, 1607, 1711, 2986, 3015, 3024, 3028, 3034, 3065, 3076, 3101, 3107, 3117, 3121, 3130, 3132, 3162, 3183
Zero-point energy: 615.3 kJ/mol
Entropy at 298.15 K (vibrations below 60 cm^-1 counted as 60): 446.9 J/(mol K)
Rotational constants (GHz): 1.113, 0.934, 0.628

27
CC(C)[C@H]1CCC=C[C@H]1[N+](=O)[O-] C9H15NO2
C -2.4151 -0.3734 0.7423
C -1.2944 -0.7858 -0.2108
C -1.2426 -2.3096 -0.2885
C 0.0589 -0.2012 0.2250
C 1.2387 -0.6377 -0.6419
C 2.5619 -0.1524 -0.0620
C 2.5083 1.2818 0.3607
C 1.3721 1.9548 0.5366
C 0.0231 1.3264 0.3712
N -0.6554 1.9766 -0.8231
O -1.6491 2.6535 -0.6005
O -0.1707 1.7924 -1.9278
H -2.1899 -0.7110 1.7568
H -3.3537 -0.8369 0.4410
H -2.5759 0.7026 0.7648
H -1.5249 -0.4042 -1.2106
H -0.5740 -2.6668 -1.0682
H -2.2353 -2.7057 -0.4991
H -0.9124 -2.7299 0.6644
H 0.2471 -0.5589 1.2465
H 1.2613 -1.7231 -0.7142
H 1.1079 -0.2410 -1.6488
H 2.8384 -0.7630 0.8040
H 3.3633 -0.2853 -0.7900
H 3.4478 1.7892 0.5431
H 1.3881 2.9957 0.8334
H -0.6236 1.6129 1.1957

**CCO[C@]12SCC[C@H]1C[C@H](C(=O)[C@@]13CCN[C@@H]1CC3)S2, C15H23NO2S2**

Frequencies (harmonic, cm-1): 16, 32, 38, 53, 67, 89, 102, 127, 142, 159, 187, 205, 212, 248, 255, 260, 278, 304, 330, 361, 372, 408, 411, 453, 470, 499, 561, 594, 597, 606, 627, 650, 698, 740, 745, 781, 799, 816, 831, 839, 848, 874, 898, 907, 911, 940, 955, 959, 967, 974, 1000, 1005, 1031, 1046, 1051, 1059, 1089, 1093, 1107, 1123, 1143, 1163, 1164, 1179, 1181, 1186, 1188, 1205, 1219, 1223, 1236, 1246, 1254, 1265, 1273, 1286, 1295, 1307, 1312, 1326, 1330, 1340, 1358, 1376, 1388, 1396, 1403, 1433, 1434, 1476, 1485, 1487, 1492, 1493, 1499, 1501, 1510, 1527, 1530, 1760, 2976, 3011, 3049, 3050, 3050, 3054, 3058, 3059, 3062, 3066, 3070, 3073, 3084, 3100, 3102, 3115, 3119, 3119, 3130, 3131, 3136, 3137, 3533
Zero-point energy: 962.7 kJ/mol
Entropy at 298.15 K (vibrations below 60 cm^-1 counted as 60): 604.0 J/(mol K)
Rotational constants (GHz): 0.520, 0.187, 0.165

43
CCO[C@]12SCC[C@H]1C[C@H](C(=O)[C@@]13CCN[C@@H]1CC3)S2 C15H23NO2S2
C 0.8677 1.7004 -4.4604
C -0.1067 1.9004 -3.3275
O 0.6503 2.1680 -2.1530
C -0.0856 2.3265 -0.9901
S -1.2531 3.7477 -1.0496
C -0.6833 4.4111 0.5544
C 0.0854 3.2897 1.2442
C 0.8854 2.5893 0.1576
C 1.4867 1.2415 0.5229
C 0.3718 0.1962 0.5924
C 0.8114 -1.1762 0.0920
O 1.6529 -1.3040 -0.7692
C 0.1492 -2.3569 0.7438
C 0.7404 -2.5984 2.1443
C -0.4356 -3.1630 2.9365
N -1.5486 -2.3621 2.4314
C -1.3939 -2.3174 0.9872
C -1.5280 -3.6393 0.1800
C -0.0095 -3.6276 -0.1156
S -0.9894 0.7990 -0.4854
H 1.5234 0.8586 -4.2468
H 0.3275 1.4967 -5.3837
H 1.4775 2.5902 -4.6023
H -0.7130 1.0054 -3.1666
H -0.7745 2.7454 -3.5220
H -0.0408 5.2695 0.3665
H -1.5507 4.7368 1.1224
H 0.7368 3.6853 2.0241
H -0.6130 2.5881 1.7024
H 1.6529 3.2649 -0.2272
H 2.0267 1.2836 1.4700
H 2.1810 0.9358 -0.2582
H -0.0532 0.1022 1.5920
H 1.5976 -3.2679 2.1018
H 1.0577 -1.6565 2.5954
H -0.3249 -3.0331 4.0113
H -0.5430 -4.2358 2.7300
H -2.4509 -2.7260 2.7088
H -1.9487 -1.4792 0.5679
H -1.8665 -4.4788 0.7866
H -2.1647 -3.5614 -0.6981
H 0.5470 -4.4904 0.2475
H 0.2484 -3.4582 -1.1579